Computed bond lengths and angles (gas phase, atoms numbered as in the SMILES, hydrogens last):

CC(C)(C)CNc1ccccc1:

| bond | length (Å) |
| --- | --- |
| C1-C2 | 1.528 |
| C2-C3 | 1.526 |
| C2-C4 | 1.527 |
| C2-C5 | 1.530 |
| C5-N6 | 1.448 |
| N6-C7 | 1.392 |
| C7:C8 | 1.402 |
| C8:C9 | 1.384 |
| C9:C10 | 1.394 |
| C10:C11 | 1.387 |
| C11:C12 | 1.393 |
| C12:C7 | 1.398 |

| angle | value (degrees) |
| --- | --- |
| C1-C2-C3 | 110.0 |
| C1-C2-C4 | 108.8 |
| C1-C2-C5 | 110.8 |
| C3-C2-C4 | 109.4 |
| C3-C2-C5 | 110.4 |
| C4-C2-C5 | 107.3 |
| C2-C5-N6 | 112.6 |
| C5-N6-C7 | 119.9 |
| N6-C7-C8 | 119.0 |
| N6-C7-C12 | 122.4 |
| C8-C7-C12 | 118.5 |
| C7-C8-C9 | 120.8 |
| C8-C9-C10 | 120.6 |
| C9-C10-C11 | 118.8 |

CC(C)(C)c1cccc(NCC(=O)O)c1:

| bond | length (Å) |
| --- | --- |
| C1-C2 | 1.526 |
| C2-C3 | 1.533 |
| C2-C4 | 1.533 |
| C2-C5 | 1.525 |
| C5:C6 | 1.403 |
| C6:C7 | 1.383 |
| C7:C8 | 1.393 |
| C8:C9 | 1.393 |
| C9-N10 | 1.389 |
| N10-C11 | 1.433 |
| C11-C12 | 1.504 |
| C12=O13 | 1.202 |
| C12-O14 | 1.343 |
| C9:C15 | 1.404 |
| C15:C5 | 1.387 |

| angle | value (degrees) |
| --- | --- |
| C1-C2-C3 | 108.2 |
| C1-C2-C4 | 108.3 |
| C1-C2-C5 | 112.4 |
| C3-C2-C4 | 109.3 |
| C3-C2-C5 | 109.3 |
| C4-C2-C5 | 109.2 |
| C2-C5-C6 | 119.5 |
| C2-C5-C15 | 122.3 |
| C6-C5-C15 | 118.2 |
| C5-C6-C7 | 120.4 |
| C6-C7-C8 | 121.2 |
| C7-C8-C9 | 119.3 |
| C8-C9-N10 | 122.0 |
| C8-C9-C15 | 119.2 |

CC(C)(C)c1cccc(NCC2CC2)c1:

| bond | length (Å) |
| --- | --- |
| C1-C2 | 1.527 |
| C2-C3 | 1.533 |
| C2-C4 | 1.533 |
| C2-C5 | 1.526 |
| C5:C6 | 1.391 |
| C6:C7 | 1.396 |
| C7:C8 | 1.381 |
| C8:C9 | 1.402 |
| C9-N10 | 1.392 |
| N10-C11 | 1.449 |
| C11-C12 | 1.499 |
| C12-C13 | 1.505 |
| C13-C14 | 1.505 |
| C9:C15 | 1.394 |
| C15:C5 | 1.401 |
| C14-C12 | 1.498 |

| angle | value (degrees) |
| --- | --- |
| C1-C2-C3 | 108.2 |
| C1-C2-C4 | 108.2 |
| C1-C2-C5 | 112.2 |
| C3-C2-C4 | 109.3 |
| C3-C2-C5 | 109.5 |
| C4-C2-C5 | 109.5 |
| C2-C5-C6 | 122.7 |
| C2-C5-C15 | 118.7 |
| C6-C5-C15 | 118.6 |
| C5-C6-C7 | 120.0 |
| C6-C7-C8 | 121.0 |
| C7-C8-C9 | 119.9 |
| C8-C9-N10 | 119.2 |
| C8-C9-C15 | 118.7 |

CC(C)(C)c1cccc(NCCO)c1:

| bond | length (Å) |
| --- | --- |
| C1-C2 | 1.533 |
| C2-C3 | 1.533 |
| C2-C4 | 1.527 |
| C2-C5 | 1.527 |
| C5:C6 | 1.396 |
| C6:C7 | 1.390 |
| C7:C8 | 1.386 |
| C8:C9 | 1.396 |
| C9-N10 | 1.399 |
| N10-C11 | 1.454 |
| C11-C12 | 1.521 |
| C12-O13 | 1.412 |
| C9:C14 | 1.399 |
| C14:C5 | 1.396 |

| angle | value (degrees) |
| --- | --- |
| C1-C2-C3 | 109.3 |
| C1-C2-C4 | 108.1 |
| C1-C2-C5 | 109.5 |
| C3-C2-C4 | 108.3 |
| C3-C2-C5 | 109.1 |
| C4-C2-C5 | 112.5 |
| C2-C5-C6 | 119.6 |
| C2-C5-C14 | 121.9 |
| C6-C5-C14 | 118.5 |
| C5-C6-C7 | 120.3 |
| C6-C7-C8 | 120.8 |
| C7-C8-C9 | 119.8 |
| C8-C9-N10 | 118.9 |
| C8-C9-C14 | 119.0 |

CC(C)(C)c1cccc(NCCl)c1:

| bond | length (Å) |
| --- | --- |
| C1-C2 | 1.527 |
| C2-C3 | 1.533 |
| C2-C4 | 1.533 |
| C2-C5 | 1.526 |
| C5:C6 | 1.392 |
| C6:C7 | 1.395 |
| C7:C8 | 1.382 |
| C8:C9 | 1.398 |
| C9-N10 | 1.403 |
| N10-C11 | 1.398 |
| C11-Cl12 | 1.843 |
| C9:C13 | 1.390 |
| C13:C5 | 1.400 |

| angle | value (degrees) |
| --- | --- |
| C1-C2-C3 | 108.4 |
| C1-C2-C4 | 108.2 |
| C1-C2-C5 | 112.1 |
| C3-C2-C4 | 109.3 |
| C3-C2-C5 | 109.1 |
| C4-C2-C5 | 109.7 |
| C2-C5-C6 | 122.8 |
| C2-C5-C13 | 118.7 |
| C6-C5-C13 | 118.5 |
| C5-C6-C7 | 120.3 |
| C6-C7-C8 | 120.8 |
| C7-C8-C9 | 119.6 |
| C8-C9-N10 | 118.3 |
| C8-C9-C13 | 119.5 |

CC(C)(C)c1cccc(NCN)c1:

| bond | length (Å) |
| --- | --- |
| C1-C2 | 1.527 |
| C2-C3 | 1.533 |
| C2-C4 | 1.533 |
| C2-C5 | 1.526 |
| C5:C6 | 1.392 |
| C6:C7 | 1.395 |
| C7:C8 | 1.382 |
| C8:C9 | 1.401 |
| C9-N10 | 1.395 |
| N10-C11 | 1.452 |
| C11-N12 | 1.452 |
| C9:C13 | 1.395 |
| C13:C5 | 1.400 |

| angle | value (degrees) |
| --- | --- |
| C1-C2-C3 | 108.2 |
| C1-C2-C4 | 108.2 |
| C1-C2-C5 | 112.2 |
| C3-C2-C4 | 109.3 |
| C3-C2-C5 | 109.4 |
| C4-C2-C5 | 109.6 |
| C2-C5-C6 | 122.7 |
| C2-C5-C13 | 118.8 |
| C6-C5-C13 | 118.6 |
| C5-C6-C7 | 120.0 |
| C6-C7-C8 | 121.0 |
| C7-C8-C9 | 120.0 |
| C8-C9-N10 | 119.4 |
| C8-C9-C13 | 118.6 |